# Tautomers (computed, gas phase, 298.15 K, from a machine-learned potential, ±0.4 kcal/mol)

tautomer A: tautomer B | ΔH (A to B) (kcal/mol) | ΔG (A to B) (kcal/mol) | B at equilibrium (%)
- C=C(C#CC)CC=N: C=C(C#CC)C=CN | -3.2 | -2.8 | >99
- C=C(C)C=CC(C)=N: C=C(C)C=CC(=C)N | 3.5 | 3.6 | <1
- C=C(C)CC=S: C=C(C)C=CS | -5.2 | -4.8 | >99
- C=C(C=CCF)C(=N)O: C=C(C=CCF)C(N)=O | -11.9 | -12.4 | >99